Conformers of OC/C=C\C=N\OC(F)(F)F, calculated (isolated molecules, atoms numbered as in the SMILES, hydrogens last, machine-learned potential, ±0.004 eV)

conformer: shape, relative energy (eV)
1: H12-O1-C2-C3 179°; O1-C2-C3-C4 0°; C3-C4-C5-N6 -180°; C5-N6-O7-C8 179°; N6-O7-C8-F9 61°, 0.000
2: H12-O1-C2-C3 59°; O1-C2-C3-C4 -123°; C3-C4-C5-N6 -180°; C5-N6-O7-C8 179°; N6-O7-C8-F9 180°, 0.005
3: H12-O1-C2-C3 -69°; O1-C2-C3-C4 -23°; C3-C4-C5-N6 179°; C5-N6-O7-C8 -179°; N6-O7-C8-F9 -179°, 0.017
4: H12-O1-C2-C3 -73°; O1-C2-C3-C4 80°; C3-C4-C5-N6 -27°; C5-N6-O7-C8 177°; N6-O7-C8-F9 61°; hydrogen bond O1-H···N6 2.17 Å, 0.019
5: H12-O1-C2-C3 171°; O1-C2-C3-C4 136°; C3-C4-C5-N6 177°; C5-N6-O7-C8 -180°; N6-O7-C8-F9 61°, 0.034